Relaxed molecules, calculated positions (Å). Atoms in the order of the SMILES, hydrogens last

# CC(C)(C)[C@@H]1C(=O)OC[C@@H]1C(N)=O

atom x y z
C1 0.581 1.818 0.182
C2 1.179 0.447 -0.136
C3 1.949 -0.070 1.079
C4 2.151 0.591 -1.310
C5 0.120 -0.604 -0.518
C6 -0.846 -0.236 -1.635
O7 -0.738 0.567 -2.512
O8 -1.974 -1.000 -1.511
C9 -1.830 -1.890 -0.388
C10 -0.834 -1.200 0.538
C11 -1.491 -0.179 1.459
N12 -2.527 0.527 0.939
O13 -1.107 -0.023 2.603
H14 -0.023 2.189 -0.645
H15 -0.022 1.802 1.088
H16 1.394 2.525 0.346
H17 2.392 -1.047 0.871
H18 1.308 -0.156 1.955
H19 2.761 0.618 1.318
H20 2.615 -0.368 -1.550
H21 2.945 1.288 -1.042
H22 1.647 0.965 -2.198
H23 0.673 -1.467 -0.915
H24 -2.816 -2.034 0.044
H25 -1.441 -2.845 -0.741
H26 -0.324 -1.905 1.188
H27 -2.934 1.245 1.511
H28 -2.809 0.442 -0.022

# CN(C)[C@@H]1O[C@H]1Cc1ccccc1

atom x y z
C1 0.882 3.189 -0.597
N2 2.013 2.378 -0.177
C3 3.141 2.530 -1.085
C4 1.731 1.016 0.047
O5 1.027 0.245 -0.969
C6 0.411 0.463 0.314
C7 0.227 -0.756 1.178
C8 -0.969 -1.572 0.762
C9 -1.025 -2.140 -0.514
C10 -2.133 -2.879 -0.907
C11 -3.200 -3.066 -0.032
C12 -3.153 -2.506 1.238
C13 -2.043 -1.761 1.629
H14 0.132 3.224 0.189
H15 0.420 2.822 -1.521
H16 1.235 4.204 -0.766
H17 3.976 1.927 -0.731
H18 3.452 3.573 -1.100
H19 2.896 2.219 -2.108
H20 2.589 0.481 0.439
H21 -0.450 1.122 0.265
H22 1.136 -1.358 1.118
H23 0.110 -0.436 2.215
H24 -0.200 -1.988 -1.196
H25 -2.164 -3.313 -1.897
H26 -4.059 -3.644 -0.339
H27 -3.975 -2.645 1.925
H28 -2.009 -1.328 2.620

# CS(=O)(=O)[C@@](N)(O)Cc1ccncc1

atom x y z
C1 0.539 -2.005 -0.830
S2 1.059 -1.593 0.804
O3 -0.022 -1.828 1.724
O4 2.330 -2.231 1.027
C5 1.412 0.225 0.816
N6 2.357 0.468 1.862
O7 2.004 0.496 -0.429
C8 0.147 1.050 1.048
C9 -0.907 0.913 -0.014
C10 -2.079 0.204 0.230
C11 -3.023 0.085 -0.783
N12 -2.878 0.615 -2.000
C13 -1.754 1.302 -2.224
C14 -0.754 1.482 -1.277
H15 1.321 -1.720 -1.524
H16 -0.400 -1.506 -1.052
H17 0.406 -3.085 -0.812
H18 2.995 -0.317 1.947
H19 1.901 0.611 2.752
H20 2.831 0.944 -0.228
H21 0.485 2.086 1.108
H22 -0.272 0.764 2.012
H23 -2.243 -0.271 1.187
H24 -3.940 -0.464 -0.610
H25 -1.648 1.730 -3.212
H26 0.134 2.043 -1.525

# C=C[C@@H](Cc1ccccc1)S/C=C/CF

atom x y z
C1 -1.803 -0.049 1.053
C2 -0.487 0.047 1.236
C3 0.526 -0.299 0.198
C4 1.490 0.860 -0.085
C5 0.774 2.050 -0.662
C6 0.382 2.054 -2.000
C7 -0.310 3.134 -2.536
C8 -0.620 4.229 -1.735
C9 -0.235 4.235 -0.400
C10 0.457 3.151 0.131
S11 1.565 -1.699 0.750
C12 0.361 -2.954 0.891
C13 0.644 -4.257 0.807
C14 -0.388 -5.298 1.058
F15 -0.525 -6.116 -0.063
H16 -2.499 0.217 1.835
H17 -2.213 -0.381 0.109
H18 -0.089 0.383 2.189
H19 0.030 -0.595 -0.727
H20 2.260 0.513 -0.776
H21 1.990 1.137 0.846
H22 0.628 1.207 -2.630
H23 -0.602 3.124 -3.576
H24 -1.153 5.072 -2.150
H25 -0.469 5.082 0.228
H26 0.756 3.160 1.171
H27 -0.647 -2.617 1.114
H28 1.646 -4.596 0.573
H29 -1.357 -4.845 1.262
H30 -0.111 -5.949 1.887